Bond lengths and angles (calculated, gas phase, atoms numbered as in the SMILES, hydrogens last)

NC(=O)C[C@H](O)[C@H](O)c1ccc(Cl)cc1

bond: length (Å)
N1-C2: 1.351
C2=O3: 1.224
C2-C4: 1.512
C4-C5: 1.525
C5-O6: 1.414
C5-C7: 1.531
C7-O8: 1.412
C7-C9: 1.504
C9:C10: 1.392
C10:C11: 1.391
C11:C12: 1.387
C12-Cl13: 1.732
C12:C14: 1.389
C14:C15: 1.389
C15:C9: 1.394

angle: value (degrees)
N1-C2-O3: 121.6
N1-C2-C4: 115.7
O3-C2-C4: 122.7
C2-C4-C5: 111.7
C4-C5-O6: 111.2
C4-C5-C7: 112.2
O6-C5-C7: 104.9
C5-C7-O8: 109.6
C5-C7-C9: 112.2
O8-C7-C9: 109.7
C7-C9-C10: 121.4
C7-C9-C15: 119.5
C10-C9-C15: 119.0
C9-C10-C11: 120.6

NC(=O)C[C@H](O)[C@H](O)c1ccco1

bond: length (Å)
N1-C2: 1.352
C2=O3: 1.225
C2-C4: 1.511
C4-C5: 1.524
C5-O6: 1.421
C5-C7: 1.541
C7-O8: 1.407
C7-C9: 1.490
C9:C10: 1.352
C10:C11: 1.436
C11:C12: 1.351
C12:O13: 1.368
O13:C9: 1.369

angle: value (degrees)
N1-C2-O3: 122.5
N1-C2-C4: 116.0
O3-C2-C4: 121.5
C2-C4-C5: 111.2
C4-C5-O6: 106.6
C4-C5-C7: 111.9
O6-C5-C7: 110.8
C5-C7-O8: 111.8
C5-C7-C9: 111.2
O8-C7-C9: 107.0
C7-C9-C10: 133.1
C7-C9-O13: 116.5
C10-C9-O13: 110.4
C9-C10-C11: 106.2